Bonds broken and formed, computed (isolated molecules, 298.15 K, bond dissociation enthalpies in kJ/mol, ±3 kJ/mol):

C=Cc1cc(Cc2ccccc2)oc1Br + F -> Fc1ccccc1 + C=Cc1cc(C)oc1Br; broken C-C in C=Cc1cc(Cc2ccccc2)oc1Br 367.4, F-H in F 570.3; formed C-F in Fc1ccccc1 529.5, C-H in C=Cc1cc(C)oc1Br 363.9; ΔH 937.7 - 893.4 = 44.3 kJ/mol